# Reaction energies (calculated, gas phase, 298.15 K, machine-learned potential, ±4 kJ/mol)

reaction	reaction enthalpy (kJ/mol)	ΔG (kJ/mol)
CC(C)(C)CC(=C=O)c1ccc(F)cc1 + ClCl = CC(C)(CCl)CC(=C=O)c1ccc(F)cc1 + Cl	-122.3	-118.0